**Calculated conformers (gas phase, atoms numbered as in the SMILES, hydrogens last, from a machine-learned potential, ±0.1 kcal/mol)**

**CS[C@@H]1CC[C@H](SC)[C@H](SC)C1**

conformer: shape | ΔE (kcal/mol)
1: C1-S2-C3-C4 66°; C5-C6-S7-C8 143°; C6-C9-S10-C11 67°; S2 on C3 equatorial; S7 on C6 axial; S10 on C9 equatorial | 0.00
2: C1-S2-C3-C4 67°; C5-C6-S7-C8 77°; C6-C9-S10-C11 156°; S2 on C3 equatorial; S7 on C6 axial; S10 on C9 equatorial | 0.21
3: C1-S2-C3-C4 64°; C5-C6-S7-C8 138°; C6-C9-S10-C11 159°; S2 on C3 equatorial; S7 on C6 axial; S10 on C9 equatorial | 0.23
4: C1-S2-C3-C4 -170°; C5-C6-S7-C8 78°; C6-C9-S10-C11 155°; S2 on C3 equatorial; S7 on C6 axial; S10 on C9 equatorial | 0.29
5: C1-S2-C3-C4 -168°; C5-C6-S7-C8 141°; C6-C9-S10-C11 -90°; S2 on C3 equatorial; S7 on C6 axial; S10 on C9 equatorial | 0.39

**O/N=C\c1cncc(C(F)F)c1**

1: H13-O1-N2-C3 -180°; N2-C3-C4-C5 177°; C7-C8-C9-F10 141° | 0.00
2: H13-O1-N2-C3 180°; N2-C3-C4-C5 1°; C7-C8-C9-F10 155° | 0.63

**C=C[C@@]1(CCC[C@@]2(F)CNCCc3n[nH]c(Br)c32)CCCCS1**

1: C1-C2-C3-C4 -109°; C2-C3-C4-C5 -170°; C3-C4-C5-C6 96°; C4-C5-C6-C7 86°; C5-C6-C7-F8 62°; C2 on C3 axial; C4 on C3 equatorial | 0.00
2: C1-C2-C3-C4 99°; C2-C3-C4-C5 54°; C3-C4-C5-C6 176°; C4-C5-C6-C7 -178°; C5-C6-C7-F8 60°; C2 on C3 axial; C4 on C3 equatorial | 0.39
3: C1-C2-C3-C4 -126°; C2-C3-C4-C5 76°; C3-C4-C5-C6 -68°; C4-C5-C6-C7 -71°; C5-C6-C7-F8 61°; C2 on C3 axial; C4 on C3 equatorial | 1.06
4: C1-C2-C3-C4 -19°; C2-C3-C4-C5 -65°; C3-C4-C5-C6 167°; C4-C5-C6-C7 68°; C5-C6-C7-F8 -65°; C2 on C3 axial; C4 on C3 equatorial | 2.09
5: C1-C2-C3-C4 135°; C2-C3-C4-C5 -56°; C3-C4-C5-C6 -178°; C4-C5-C6-C7 -177°; C5-C6-C7-F8 173° | 2.57

**C=C[C@@]1(CCC[C@]2(F)CNCCc3n[nH]c(Br)c32)CCCCS1**

1: C1-C2-C3-C4 107°; C2-C3-C4-C5 -65°; C3-C4-C5-C6 173°; C4-C5-C6-C7 173°; C5-C6-C7-F8 -172°; C2 on C3 axial; C4 on C3 equatorial | 0.00
2: C1-C2-C3-C4 96°; C2-C3-C4-C5 53°; C3-C4-C5-C6 176°; C4-C5-C6-C7 68°; C5-C6-C7-F8 -72°; C2 on C3 axial; C4 on C3 equatorial | 0.15
3: C1-C2-C3-C4 85°; C2-C3-C4-C5 73°; C3-C4-C5-C6 -66°; C4-C5-C6-C7 -172°; C5-C6-C7-F8 -58°; C2 on C3 axial; C4 on C3 equatorial | 1.40
4: C1-C2-C3-C4 -9°; C2-C3-C4-C5 177°; C3-C4-C5-C6 164°; C4-C5-C6-C7 88°; C5-C6-C7-F8 61°; C2 on C3 axial; C4 on C3 equatorial | 3.07
5: C1-C2-C3-C4 -5°; C2-C3-C4-C5 177°; C3-C4-C5-C6 168°; C4-C5-C6-C7 -98°; C5-C6-C7-F8 175°; C2 on C3 axial; C4 on C3 equatorial | 3.40

**O=C(O)CC#CF**

1: O1-C2-O3-H8 0°; O1-C2-C4-C5 0° | 0.00
2: O1-C2-O3-H8 0°; O1-C2-C4-C5 136° | 0.54
3: O1-C2-O3-H8 -180°; O1-C2-C4-C5 180° | 2.41
4: O1-C2-O3-H8 -180°; O1-C2-C4-C5 0° | 5.65

**CC(C)(C)/C=C/[C@@H]1C[C@H]1Cc1ccccc1**

1: C1-C2-C5-C6 121°; C5-C6-C7-C8 -151°; C8-C9-C10-C11 157°; C9-C10-C11-C12 -26° | 0.00
2: C1-C2-C5-C6 121°; C5-C6-C7-C8 -147°; C8-C9-C10-C11 -86°; C9-C10-C11-C12 94° | 0.49
3: C1-C2-C5-C6 122°; C5-C6-C7-C8 104°; C8-C9-C10-C11 156°; C9-C10-C11-C12 88° | 1.21
4: C1-C2-C5-C6 -122°; C5-C6-C7-C8 101°; C8-C9-C10-C11 155°; C9-C10-C11-C12 87° | 1.21
5: C1-C2-C5-C6 120°; C5-C6-C7-C8 91°; C8-C9-C10-C11 -88°; C9-C10-C11-C12 82° | 1.75